Computed interaction energies (gas phase, molecules kept rigid in the shapes that they have in contact, zero with the same shapes far apart, ±0.1 kcal/mol)

O=CBr and ammonia (N), Br···N:

distance (Å),energy (kcal/mol)
3.31,-3.7
3.51,-5.2
3.71,-5.6
3.91,-5.4
4.11,-4.8
4.41,-3.9
4.71,-3.0
5.21,-1.9
5.71,-1.2
6.71,-0.5
7.71,-0.3
9.71,-0.1

O=[N+]([O-])/C=C/F and furan (c1ccoc1), C···C:

distance (Å),energy (kcal/mol)
2.77,-1.8
2.97,-4.3
3.17,-4.8
3.37,-4.5
3.57,-3.9
3.87,-2.9
4.17,-2.2
4.67,-1.3
5.17,-0.8
6.17,-0.4
7.17,-0.2
9.17,-0.1

C=C[C@@H](Br)C=O and methylamine (CN), Br···N:

distance (Å),energy (kcal/mol)
3.23,-3.6
3.43,-5.2
3.63,-5.6
3.83,-5.4
4.03,-4.8
4.33,-3.9
4.63,-3.0
5.13,-1.9
5.63,-1.2
6.63,-0.5
7.63,-0.3
9.63,-0.1

C=C[C@@H](F)C=O and formaldehyde (C=O), O···C:

distance (Å),energy (kcal/mol)
2.40,-2.6
2.60,-4.3
2.80,-4.7
3.00,-4.4
3.20,-3.9
3.50,-3.1
3.80,-2.4
4.30,-1.5
4.80,-1.0
5.80,-0.5
6.80,-0.3
8.80,-0.1

water (O) and fluoromethane (CF), O···C:

distance (Å),energy (kcal/mol)
2.81,-0.9
3.01,-3.6
3.21,-4.1
3.41,-3.8
3.61,-3.3
3.91,-2.5
4.21,-1.8
4.71,-1.1
5.21,-0.7
6.21,-0.3
7.21,-0.2
9.21,-0.1

thiophene (c1ccsc1) and acetamide (CC(N)=O), C···N:

distance (Å),energy (kcal/mol)
2.98,-2.5
3.18,-4.3
3.38,-4.7
3.58,-4.4
3.78,-3.9
4.08,-3.1
4.38,-2.3
4.88,-1.4
5.38,-0.9
6.38,-0.4
7.38,-0.2
9.38,-0.1